# Reaction thermochemistry, computed (isolated molecules, 298.15 K, from a machine-learned potential, ±0.02 eV)

reaction: ΔH (eV)
- C=C(C)C1CC1=O + CN = C=C(C)C1CC1=NC + O: -0.244
- C=C(C)C1CC1=O + C#N = C=C(C)C1CC1(O)C#N: -1.160
- C=CCC1CC1=O + ClCl = C=CC(Cl)C1CC1=O + Cl: -1.280
- C=CCC1CC1=O + Br = CC(Br)CC1CC1=O: -0.864
- CC#CC1CC1=O + ClCl = O=C1CC1C#CCCl + Cl: -1.044
- CC#CC1CC1=O + [H][H] = CC#CC1CC1O: -1.331